# Bond strengths, calculated (gas phase, 298.15 K, ±0.6 kcal/mol)

## O=[N+]([O-])c1ccc(CF)cc1

| bond | radicals formed | bond dissociation enthalpy (kcal/mol) |
| --- | --- | --- |
| C-H | O=[N+]([O-])c1[c]cc(CF)cc1 + hydrogen atom ([H]) | 115.6 |
| C-H | O=[N+]([O-])c1c[c]c(CF)cc1 + hydrogen atom ([H]) | 113.4 |
| C-C | O=[N+]([O-])c1cc[c]cc1 + [CH2]F | 103.8 |
| C-F | [CH2]c1ccc([N+](=O)[O-])cc1 + fluorine atom ([F]) | 97.9 |
| C-H | O=[N+]([O-])c1ccc([CH]F)cc1 + hydrogen atom ([H]) | 86.3 |
| C-N | O=[N+][O-] + FCc1cc[c]cc1 | 73.5 |

## O=[N+]([O-])c1ccc(S)cc1

| bond | radicals formed | bond dissociation enthalpy (kcal/mol) |
| --- | --- | --- |
| C-H | O=[N+]([O-])c1[c]cc(S)cc1 + hydrogen atom ([H]) | 115.6 |
| C-H | O=[N+]([O-])c1c[c]c(S)cc1 + hydrogen atom ([H]) | 113.6 |
| C-S | O=[N+]([O-])c1cc[c]cc1 + sulfanyl radical ([SH]) | 88.4 |
| S-H | O=[N+]([O-])c1ccc([S])cc1 + hydrogen atom ([H]) | 82.5 |
| C-N | O=[N+][O-] + Sc1cc[c]cc1 | 74.4 |

## OCCc1ccc(O)cc1

| bond | radicals formed | bond dissociation enthalpy (kcal/mol) |
| --- | --- | --- |
| C-H | OCCc1c[c]c(O)cc1 + hydrogen atom ([H]) | 113.2 |
| C-H | OCCc1[c]cc(O)cc1 + hydrogen atom ([H]) | 112.6 |
| C-O | OCCc1cc[c]cc1 + hydroxyl radical ([OH]) | 111.5 |
| O-H | [O]CCc1ccc(O)cc1 + hydrogen atom ([H]) | 105.9 |
| C-C | [CH2]CO + Oc1cc[c]cc1 | 104.8 |
| C-O | hydroxyl radical ([OH]) + [CH2]Cc1ccc(O)cc1 | 95.8 |
| C-H | O[CH]Cc1ccc(O)cc1 + hydrogen atom ([H]) | 95.3 |
| C-H | OC[CH]c1ccc(O)cc1 + hydrogen atom ([H]) | 89.5 |
| O-H | [O]c1ccc(CCO)cc1 + hydrogen atom ([H]) | 87.0 |
| C-C | [CH2]O + [CH2]c1ccc(O)cc1 | 75.3 |

## OCCc1ccc(OC(F)(F)F)cc1

| bond | radicals formed | bond dissociation enthalpy (kcal/mol) |
| --- | --- | --- |
| C-F | OCCc1ccc(O[C](F)F)cc1 + fluorine atom ([F]) | 127.4 |
| C-H | OCCc1c[c]c(OC(F)(F)F)cc1 + hydrogen atom ([H]) | 115.1 |
| C-H | OCCc1[c]cc(OC(F)(F)F)cc1 + hydrogen atom ([H]) | 113.0 |
| C-O | OCCc1cc[c]cc1 + [O]C(F)(F)F | 110.7 |
| O-H | [O]CCc1ccc(OC(F)(F)F)cc1 + hydrogen atom ([H]) | 105.8 |
| C-C | [CH2]CO + FC(F)(F)Oc1cc[c]cc1 | 104.6 |
| C-H | O[CH]Cc1ccc(OC(F)(F)F)cc1 + hydrogen atom ([H]) | 95.4 |
| C-O | hydroxyl radical ([OH]) + [CH2]Cc1ccc(OC(F)(F)F)cc1 | 95.4 |
| C-H | OC[CH]c1ccc(OC(F)(F)F)cc1 + hydrogen atom ([H]) | 90.2 |
| C-O | [O]c1ccc(CCO)cc1 + F[C](F)F | 81.3 |
| C-C | [CH2]O + [CH2]c1ccc(OC(F)(F)F)cc1 | 75.5 |

## OCc1ccc(-c2ccc(F)cc2)cc1

| bond | radicals formed | bond dissociation enthalpy (kcal/mol) |
| --- | --- | --- |
| C-F | OCc1ccc(-c2cc[c]cc2)cc1 + fluorine atom ([F]) | 126.7 |
| C-C | OCc1cc[c]cc1 + Fc1cc[c]cc1 | 119.0 |
| C-H | OCc1ccc(-c2c[c]c(F)cc2)cc1 + hydrogen atom ([H]) | 115.1 |
| C-H | OCc1[c]cc(-c2ccc(F)cc2)cc1 + hydrogen atom ([H]) | 113.2 |
| C-H | OCc1ccc(-c2[c]cc(F)cc2)cc1 + hydrogen atom ([H]) | 112.8 |
| C-H | OCc1c[c]c(-c2ccc(F)cc2)cc1 + hydrogen atom ([H]) | 112.4 |
| O-H | [O]Cc1ccc(-c2ccc(F)cc2)cc1 + hydrogen atom ([H]) | 105.1 |
| C-C | [CH2]O + Fc1ccc(-c2cc[c]cc2)cc1 | 99.5 |
| C-H | O[CH]c1ccc(-c2ccc(F)cc2)cc1 + hydrogen atom ([H]) | 82.5 |
| C-O | hydroxyl radical ([OH]) + [CH2]c1ccc(-c2ccc(F)cc2)cc1 | 80.6 |

## OCc1ccc(-c2ccccc2)cc1

| bond | radicals formed | bond dissociation enthalpy (kcal/mol) |
| --- | --- | --- |
| C-C | OCc1cc[c]cc1 + phenyl radical ([c]1ccccc1) | 118.2 |
| C-H | OCc1ccc(-c2cc[c]cc2)cc1 + hydrogen atom ([H]) | 113.0 |
| C-H | OCc1[c]cc(-c2ccccc2)cc1 + hydrogen atom ([H]) | 112.6 |
| C-H | OCc1ccc(-c2c[c]ccc2)cc1 + hydrogen atom ([H]) | 112.6 |
| C-H | OCc1c[c]c(-c2ccccc2)cc1 + hydrogen atom ([H]) | 112.5 |
| C-H | OCc1ccc(-c2[c]cccc2)cc1 + hydrogen atom ([H]) | 112.5 |
| O-H | [O]Cc1ccc(-c2ccccc2)cc1 + hydrogen atom ([H]) | 105.1 |
| C-C | [CH2]O + [c]1ccc(-c2ccccc2)cc1 | 99.5 |
| C-H | O[CH]c1ccc(-c2ccccc2)cc1 + hydrogen atom ([H]) | 82.6 |
| C-O | hydroxyl radical ([OH]) + [CH2]c1ccc(-c2ccccc2)cc1 | 80.6 |